Electron affinities of radicals, calculated (isolated molecules, 298.15 K, from a machine-learned potential, ±0.5 kcal/mol):

| radical | anion | electron affinity (kcal/mol) |
| --- | --- | --- |
| C#CCN(C([O])=O)C(C)(C)C | C#CCN(C(=O)[O-])C(C)(C)C | 79.5 |
| [C]#CCN(C(=O)O)C(C)(C)C | [C-]#CCN(C(=O)O)C(C)(C)C | 80.8 |